## Proton affinities, calculated (gas phase, 298.15 K, machine-learned potential, ±1.8 kJ/mol)

### O=CC1CNC1=O

| ion formed | atom | proton affinity (kJ/mol) |
| --- | --- | --- |
| O=CC1CNC1=[OH+] | O | 841.8 |
| O=C1NCC1C=[OH+] | O | 791.3 |

### COOCCCCl

| ion formed | atom | proton affinity (kJ/mol) |
| --- | --- | --- |
| C[OH+]OCCCCl | O | 802.8 |
| CO[OH+]CCCCl | O | 802.7 |

### COc1ccsn1

| ion formed | atom | proton affinity (kJ/mol) |
| --- | --- | --- |
| COc1ccs[nH+]1 | N | 891.5 |
| C[OH+]c1ccsn1 | O | 750.9 |

### O=CCN=CCCO

| ion formed | atom | proton affinity (kJ/mol) |
| --- | --- | --- |
| O=CC[NH+]=CCCO | N | 943.3 |
| OCCC=NCC=[OH+] | O | 869.8 |

### C=CCC(C#N)P(C)C

| ion formed | atom | proton affinity (kJ/mol) |
| --- | --- | --- |
| C=CCC(C#N)[PH+](C)C | P | 913.8 |
| C=CCC(C#[NH+])P(C)C | N | 823.6 |